Bond dissociation enthalpy by substituent, calculated (isolated molecules, 298.15 K, from a machine-learned potential, ±0.03 eV):

substituent	molecule	product	bond dissociation enthalpy (eV)
tert-butyl	CC(C)(C)c1ccc([N+](=O)[O-])nn1	CC(C)(C)c1c[c]c([N+](=O)[O-])nn1 + [H]	4.917
dimethylamino	CN(C)c1ccc([N+](=O)[O-])nn1	CN(C)c1c[c]c([N+](=O)[O-])nn1 + [H]	4.921
isopropyl	CC(C)c1ccc([N+](=O)[O-])nn1	CC(C)c1c[c]c([N+](=O)[O-])nn1 + [H]	4.923
aminomethyl	NCc1ccc([N+](=O)[O-])nn1	NCc1c[c]c([N+](=O)[O-])nn1 + [H]	4.927
ethyl	CCc1ccc([N+](=O)[O-])nn1	CCc1c[c]c([N+](=O)[O-])nn1 + [H]	4.928
cyclopropyl	O=[N+]([O-])c1ccc(C2CC2)nn1	O=[N+]([O-])c1[c]cc(C2CC2)nn1 + [H]	4.932
vinyl	C=Cc1ccc([N+](=O)[O-])nn1	C=Cc1c[c]c([N+](=O)[O-])nn1 + [H]	4.934
phenyl	O=[N+]([O-])c1ccc(-c2ccccc2)nn1	O=[N+]([O-])c1[c]cc(-c2ccccc2)nn1 + [H]	4.935
H	O=[N+]([O-])c1cccnn1	O=[N+]([O-])c1[c]ccnn1 + [H]	4.941
methylthio	CSc1ccc([N+](=O)[O-])nn1	CSc1c[c]c([N+](=O)[O-])nn1 + [H]	4.951
acetyl	CC(=O)c1ccc([N+](=O)[O-])nn1	CC(=O)c1c[c]c([N+](=O)[O-])nn1 + [H]	4.953
mercapto	O=[N+]([O-])c1ccc(S)nn1	O=[N+]([O-])c1[c]cc(S)nn1 + [H]	4.955
methoxycarbonyl	COC(=O)c1ccc([N+](=O)[O-])nn1	COC(=O)c1c[c]c([N+](=O)[O-])nn1 + [H]	4.958
chloro	O=[N+]([O-])c1ccc(Cl)nn1	O=[N+]([O-])c1[c]cc(Cl)nn1 + [H]	4.959
formyl	O=Cc1ccc([N+](=O)[O-])nn1	O=Cc1c[c]c([N+](=O)[O-])nn1 + [H]	4.964
carbamoyl	NC(=O)c1ccc([N+](=O)[O-])nn1	NC(=O)c1c[c]c([N+](=O)[O-])nn1 + [H]	4.968
fluoro	O=[N+]([O-])c1ccc(F)nn1	O=[N+]([O-])c1[c]cc(F)nn1 + [H]	4.972
trifluoromethyl	O=[N+]([O-])c1ccc(C(F)(F)F)nn1	O=[N+]([O-])c1[c]cc(C(F)(F)F)nn1 + [H]	4.978
carboxy	O=C(O)c1ccc([N+](=O)[O-])nn1	O=C(O)c1c[c]c([N+](=O)[O-])nn1 + [H]	4.992
nitro	O=[N+]([O-])c1ccc([N+](=O)[O-])nn1	O=[N+]([O-])c1[c]cc([N+](=O)[O-])nn1 + [H]	4.997